## Computed geometry (gas phase, Å, at the energy minimum)

### C=C[C@H](O/C=C\C(C)=O)C(C)C, C10H16O2

Rotational constants (GHz): 1.364, 0.548, 0.477

28
C10H16O2
C -1.7741 -1.6458 -1.3041
C -1.9251 -1.3054 -0.0266
C -1.1397 -0.2446 0.6845
O -0.2427 0.4295 -0.2015
C -0.8043 1.3612 -0.9938
C -0.1467 2.0462 -1.9422
C 1.2682 1.9340 -2.3351
C 2.1722 0.9591 -1.6261
O 1.6916 2.6389 -3.2353
C -0.3094 -0.7979 1.8436
C 0.3096 0.3376 2.6487
C 0.7560 -1.7762 1.3643
H -2.3779 -2.4256 -1.7438
H -1.0492 -1.1548 -1.9377
H -2.6606 -1.8138 0.5875
H -1.8370 0.4978 1.0927
H -1.8593 1.5456 -0.8192
H -0.7148 2.7785 -2.4966
H 3.1662 1.0310 -2.0564
H 2.2023 1.1796 -0.5596
H 1.7873 -0.0554 -1.7241
H -1.0167 -1.3345 2.4832
H 1.0204 0.8937 2.0384
H 0.8419 -0.0544 3.5142
H -0.4501 1.0342 3.0050
H 1.2976 -2.1857 2.2160
H 0.3210 -2.6028 0.8053
H 1.4734 -1.2702 0.7187

### OC1=C[C@H]1c1ccc(Cl)cc1, C9H7ClO

Rotational constants (GHz): 3.012, 0.424, 0.402

18
C9H7ClO
O 1.4556 2.7503 -1.6327
C 0.6846 2.4617 -0.5815
C -0.3847 2.7013 0.0967
C 0.4983 1.5308 0.5570
C 0.0776 0.1127 0.3457
C -0.7396 -0.2575 -0.7233
C -1.1249 -1.5787 -0.9054
C -0.6870 -2.5437 -0.0069
Cl -1.1661 -4.1943 -0.2269
C 0.1259 -2.2042 1.0641
C 0.5032 -0.8762 1.2305
H 2.2021 2.1458 -1.6334
H -1.2993 3.2238 0.2942
H 1.1074 1.6657 1.4503
H -1.0825 0.4982 -1.4180
H -1.7585 -1.8638 -1.7322
H 0.4541 -2.9671 1.7545
H 1.1338 -0.6047 2.0674

### O=C(N[C@@]1(F)C[C@H](B(O)O)C1)c1cccc2c1CCCC2, C15H19BFNO3

Rotational constants (GHz): 0.832, 0.130, 0.118

40
C15H19BFNO3
O 1.0685 -0.1239 -1.0105
C -0.0054 -0.1918 -0.4485
N -1.0595 0.6302 -0.7887
C -0.9064 1.6894 -1.7078
F -0.2605 2.7686 -1.0584
C -0.2352 1.4451 -3.0577
C -1.3269 2.3395 -3.7329
B -0.8555 3.8086 -4.1019
O -1.0527 4.3431 -5.3428
O -0.2326 4.6253 -3.2161
C -2.1552 2.2252 -2.4099
C -0.3176 -1.1850 0.6244
C -1.5310 -1.8667 0.5746
C -1.8264 -2.8336 1.5273
C -0.9065 -3.0972 2.5280
C 0.3104 -2.4145 2.6001
C 0.6223 -1.4449 1.6389
C 1.9316 -0.6899 1.6943
C 2.6170 -0.7919 3.0492
C 2.6673 -2.2428 3.4996
C 1.2510 -2.7422 3.7368
H -1.8346 0.6813 -0.1489
H 0.8023 1.7600 -3.1109
H -0.3080 0.3996 -3.3447
H -1.8139 1.8535 -4.5777
H -1.4926 3.7390 -5.9384
H -0.0954 4.2152 -2.3582
H -2.9291 1.4630 -2.4725
H -2.5650 3.1376 -1.9819
H -2.2276 -1.6649 -0.2280
H -2.7584 -3.3784 1.4819
H -1.1250 -3.8509 3.2742
H 2.5912 -1.0839 0.9188
H 1.7645 0.3536 1.4283
H 2.0683 -0.2052 3.7917
H 3.6179 -0.3663 2.9806
H 3.2579 -2.3548 4.4089
H 3.1489 -2.8440 2.7238
H 0.8615 -2.2846 4.6513
H 1.2403 -3.8204 3.9036

### C[C@H](CC(C)(C)c1nnon1)[C@H]1C[C@@H]2NCC[C@H]12, C13H22N4O

Rotational constants (GHz): 0.914, 0.201, 0.182

40
C13H22N4O
C 0.6499 1.4628 0.6874
C 0.0622 0.0798 0.4214
C 1.0717 -0.9228 -0.1393
C 2.2890 -1.3007 0.7275
C 1.8791 -1.6841 2.1459
C 2.9988 -2.4846 0.0557
C 3.2736 -0.1738 0.7688
N 3.7532 0.4517 -0.3735
N 4.5734 1.3272 -0.0130
O 4.6573 1.2962 1.3738
N 3.8208 0.3273 1.8336
C -1.0976 0.1944 -0.5528
C -1.9921 -1.0486 -0.7830
C -3.2252 -0.1307 -0.7179
N -3.5768 0.4615 -2.0044
C -3.8731 1.8692 -1.7307
C -2.7182 2.2877 -0.8137
C -2.3540 0.9839 -0.0938
H 1.1465 1.8464 -0.2063
H -0.1404 2.1644 0.9567
H 1.3727 1.4590 1.5020
H -0.3408 -0.3158 1.3606
H 1.4358 -0.5563 -1.1038
H 0.5411 -1.8573 -0.3433
H 1.4499 -0.8413 2.6841
H 2.7387 -2.0386 2.7127
H 1.1382 -2.4827 2.1030
H 3.8940 -2.7662 0.6099
H 3.2862 -2.2336 -0.9647
H 2.3268 -3.3418 0.0253
H -0.7392 0.5928 -1.5052
H -1.9537 -1.7234 0.0749
H -1.8576 -1.6151 -1.7023
H -4.0881 -0.4863 -0.1463
H -4.3512 -0.0148 -2.4455
H -3.9119 2.4382 -2.6580
H -4.8286 2.0034 -1.2056
H -3.0147 3.0815 -0.1303
H -1.8744 2.6473 -1.4024
H -2.4210 1.0437 0.9923

### N#Cc1ccc([C@H](Br)CCCN)cc1, C11H13BrN2

Rotational constants (GHz): 0.560, 0.313, 0.225

27
C11H13BrN2
N 3.4804 0.0527 -4.5176
C 2.5911 -0.0663 -3.7853
C 1.4935 -0.2094 -2.8731
C 0.8842 0.9278 -2.3338
C -0.1690 0.7884 -1.4465
C -0.6287 -0.4800 -1.0841
C -1.7386 -0.6430 -0.0893
Br -3.4238 -0.0361 -0.9056
C -1.5233 0.1029 1.2160
C -0.2983 -0.4110 1.9649
C 0.0224 0.4400 3.1849
N 0.4232 1.7829 2.7663
C -0.0201 -1.6054 -1.6336
C 1.0378 -1.4794 -2.5245
H 1.2405 1.9078 -2.6152
H -0.6438 1.6697 -1.0383
H -1.9107 -1.7010 0.0958
H -1.4092 1.1685 1.0219
H -2.4120 -0.0168 1.8372
H -0.4577 -1.4462 2.2760
H 0.5715 -0.4123 1.3015
H -0.8702 0.5364 3.8053
H 0.7806 -0.0695 3.7885
H 0.5085 2.3943 3.5664
H 1.3360 1.7496 2.3303
H -0.3747 -2.5906 -1.3614
H 1.5104 -2.3539 -2.9467

### CSCC(=O)O, C3H6O2S

Rotational constants (GHz): 5.043, 1.983, 1.634

12
C3H6O2S
C -1.5315 -1.1166 -0.3402
S 0.2263 -1.4946 -0.4454
C 0.8756 0.1747 -0.6984
C 0.7167 0.9848 0.5543
O -0.2660 1.6201 0.8410
O 1.7933 0.8981 1.3569
H -1.7391 -0.4494 0.4917
H -1.8832 -0.6723 -1.2686
H -2.0387 -2.0652 -0.1819
H 1.9259 0.0605 -0.9522
H 0.3402 0.6599 -1.5107
H 1.5804 1.4002 2.1536